# Proton affinities of CS(=O)(=O)COCC#N (calculated, gas phase, 298.15 K, ±0.5 kcal/mol)

ion formed: atom; proton affinity (kcal/mol)
CS(=O)(=[OH+])COCC#N: O; 190.9
CS(=O)(=O)COCC#[NH+]: N; 187.6